**Calculated enthalpies of homolysis (isolated molecules, 298.15 K, from a machine-learned potential, ±2 kJ/mol)**

COc1ccc(C=C(C)O)cc1:

bond: radicals formed | enthalpy of homolysis (kJ/mol)
- C-C: COc1cc[c]cc1 + [CH]=C(C)O | 498
- C-H: COc1[c]cc(C=C(C)O)cc1 + hydrogen atom, [H] | 470
- C-O: C[C]=Cc1ccc(OC)cc1 + hydroxyl radical, [OH] | 457
- C-H: COc1c[c]c(C=C(C)O)cc1 + hydrogen atom, [H] | 456
- C-H: COc1ccc([C]=C(C)O)cc1 + hydrogen atom, [H] | 442
- C-C: COc1ccc(C=[C]O)cc1 + methyl radical, [CH3] | 433
- C-O: methoxy radical, C[O] + CC(O)=Cc1cc[c]cc1 | 426
- C-H: [CH2]Oc1ccc(C=C(C)O)cc1 + hydrogen atom, [H] | 408
- C-H: [CH2]C(O)=Cc1ccc(OC)cc1 + hydrogen atom, [H] | 358
- O-H: COc1ccc(C=C(C)[O])cc1 + hydrogen atom, [H] | 314
- C-O: methyl radical, [CH3] + CC(O)=Cc1ccc([O])cc1 | 257

3-phenoxypyridine, c1ccc(Oc2cccnc2)cc1:

- C-H: [c]1ccccc1Oc1cccnc1 + hydrogen atom, [H] | 475
- C-H: [c]1ccc(Oc2cccnc2)cc1 + hydrogen atom, [H] | 475
- C-H: [c]1ccncc1Oc1ccccc1 + hydrogen atom, [H] | 473
- C-H: [c]1cncc(Oc2ccccc2)c1 + hydrogen atom, [H] | 472
- C-H: [c]1cccc(Oc2cccnc2)c1 + hydrogen atom, [H] | 472
- C-H: [c]1ccc(Oc2ccccc2)cn1 + hydrogen atom, [H] | 453
- C-H: [c]1ncccc1Oc1ccccc1 + hydrogen atom, [H] | 447
- C-O: phenyl radical, [c]1ccccc1 + [O]c1cccnc1 | 340
- C-O: phenoxy radical, [O]c1ccccc1 + [c]1cccnc1 | 336